## (AlN)15 clusters by shape (±0.017 eV), calculated

| shape | neighbours per atom | length × width × height (Å) | energy above the lowest of the shapes tried (eV) |
| --- | --- | --- | --- |
| stack of 3 rings of 10 atoms | 3.3 | 6.2 × 6.0 × 3.9 | 2.59 |
| block of 2 × 3 × 5 atoms | 3.9 | 7.6 × 4.1 × 2.3 | 2.13 |
| stack of 5 rings of 6 atoms | 3.6 | 7.5 × 4.0 × 3.5 | 0.00 |

Lowest (Å):
Al (1.69, -0.00, 0.27); N (0.97, 1.65, 0.14); Al (-0.82, 1.46, 0.27); N (-1.89, 0.02, 0.14); Al (-0.83, -1.44, 0.26); N (0.96, -1.64, 0.14); N (2.02, -0.00, 2.08); Al (0.96, 1.64, 2.06); N (-0.99, 1.76, 2.07); Al (-1.88, 0.01, 2.05); N (-1.01, -1.74, 2.07); Al (0.95, -1.64, 2.06); Al (1.87, -0.01, 3.91); N (1.02, 1.75, 3.91); Al (-0.92, 1.63, 3.91); N (-2.02, 0.01, 3.90); Al (-0.94, -1.61, 3.90); N (1.01, -1.76, 3.91); N (2.02, -0.01, 5.75); Al (0.95, 1.64, 5.76); N (-1.00, 1.75, 5.74); Al (-1.89, 0.01, 5.75); N (-1.02, -1.74, 5.74); Al (0.94, -1.64, 5.76); Al (1.67, -0.01, 7.55); N (0.95, 1.64, 7.68); Al (-0.84, 1.46, 7.55); N (-1.90, 0.01, 7.67); Al (-0.85, -1.45, 7.54); N (0.94, -1.65, 7.68)

---

## (BN)18 clusters by shape (±1.7 kJ/mol)

| shape | neighbours per atom | length × width × height (Å) | energy above the lowest of the shapes tried (kJ/mol) |
| --- | --- | --- | --- |
| stack of 6 rings of 6 atoms | 3.7 | 8.0 × 3.4 × 3.0 | 3034 |
| hollow cage | 3.0 | 6.4 × 4.5 × 4.1 | 0 |

Lowest (Å):
atom,x,y,z
B,0.140,0.340,0.999
N,-0.621,-0.244,2.113
B,0.104,-0.442,3.347
N,-0.603,-0.112,4.596
B,0.157,-0.321,5.800
N,-0.014,0.335,7.108
N,-0.666,1.565,0.789
B,-1.157,1.126,2.106
N,-1.361,1.924,3.286
B,-1.303,1.183,4.558
N,-1.502,1.947,5.769
B,-0.623,1.612,6.899
B,0.135,2.736,0.968
N,-0.022,3.698,2.070
B,-0.591,3.179,3.293
N,0.014,3.637,4.556
B,-0.582,3.095,5.748
N,0.035,2.928,7.075
N,1.556,0.227,0.831
B,2.172,0.060,2.158
N,1.576,-0.481,3.351
B,2.181,-0.023,4.614
N,1.612,-0.542,5.836
B,1.455,0.419,6.938
B,2.213,1.543,1.007
N,3.092,1.209,2.138
B,2.894,1.972,3.349
N,2.951,1.231,4.620
B,2.746,2.029,5.800
N,2.255,1.590,7.118
N,1.604,2.820,0.799
B,1.433,3.477,2.106
N,2.193,3.267,3.310
B,1.486,3.598,4.560
N,2.211,3.400,5.793
B,1.450,2.815,6.908

---

## (CsF)20 clusters by shape (machine-learned potential, ±1.7 kJ/mol)

| shape | neighbours per atom | length × width × height (Å) | energy above the lowest of the shapes tried (kJ/mol) |
| --- | --- | --- | --- |
| block of 2 × 4 × 5 atoms | 4.1 | 11.7 × 8.8 × 3.2 | 0 |
| hollow cage | 3.0 | 12.5 × 11.5 × 6.8 | 300 |
| stack of 4 rings of 10 atoms | 3.5 | 9.3 × 8.9 × 8.8 | 225 |
| stack of 5 rings of 8 atoms | 3.6 | 11.5 × 7.0 × 7.0 | 160 |

Lowest (Å):
atom,x,y,z
Cs,0.060,0.337,0.464
F,0.228,0.309,3.245
Cs,0.018,0.204,6.136
F,0.227,0.313,9.026
Cs,0.059,0.345,11.807
F,0.248,3.102,0.406
Cs,-0.005,3.179,3.266
F,0.212,3.079,6.133
Cs,-0.007,3.184,9.000
F,0.242,3.110,11.860
Cs,-0.012,5.992,0.305
F,0.148,6.101,3.201
Cs,-0.060,6.031,6.131
F,0.140,6.107,9.061
Cs,-0.025,6.001,11.956
F,0.346,8.738,0.531
Cs,-0.021,8.984,3.278
F,0.254,8.859,6.130
Cs,-0.026,8.991,8.980
F,0.337,8.747,11.728
F,2.715,0.451,0.539
Cs,3.075,0.206,3.287
F,2.792,0.338,6.136
Cs,3.075,0.213,8.986
F,2.715,0.461,11.733
Cs,3.079,3.196,0.311
F,2.909,3.090,3.204
Cs,3.103,3.166,6.133
F,2.908,3.096,9.063
Cs,3.074,3.207,11.958
F,2.819,6.088,0.408
Cs,3.063,6.013,3.267
F,2.832,6.118,6.132
Cs,3.054,6.019,8.998
F,2.807,6.097,11.858
Cs,3.002,8.854,0.462
F,2.828,8.884,3.242
Cs,3.029,8.993,6.131
F,2.822,8.890,9.021
Cs,2.993,8.862,11.801

---

## (CsI)14 clusters by shape (machine-learned potential, ±0.017 eV)

| shape | neighbours per atom | length × width × height (Å) | energy above the lowest of the shapes tried (eV) |
| --- | --- | --- | --- |
| hollow cage | 3.0 | 12.6 × 12.5 × 9.3 | 1.84 |
| block of 2 × 2 × 7 atoms | 3.7 | 22.3 × 3.9 × 3.9 | 0.00 |

Lowest (Å):
I (0.98, 4.07, 10.79); Cs (2.38, 0.74, 11.14); Cs (-2.31, 2.56, 10.92); I (-0.91, -0.76, 11.37); Cs (0.99, 3.61, 7.11); I (2.50, 0.20, 7.52); I (-2.44, 2.14, 7.28); I (1.02, 3.13, 3.42); Cs (-2.41, 1.68, 3.58); Cs (-0.95, -1.26, 7.70); Cs (2.43, -0.29, 3.83); I (-0.99, -1.74, 4.00); Cs (1.01, 2.62, -0.27); I (2.43, -0.80, 0.14); I (-2.46, 1.27, -0.12); I (1.06, 2.20, -3.96); Cs (-2.41, 0.85, -3.81); Cs (-1.04, -2.15, 0.29); Cs (2.35, -1.27, -3.55); I (-1.12, -2.61, -3.41); Cs (1.11, 1.76, -7.66); I (2.39, -1.74, -7.25); I (-2.43, 0.52, -7.52); I (-1.14, -3.37, -10.81); Cs (-2.28, 0.06, -11.16); Cs (-1.14, -2.98, -7.13); Cs (2.27, -2.13, -10.89); I (1.13, 1.28, -11.33)

---

## (KI)20 clusters by shape (±0.4 kcal/mol)

shape: stack of 5 rings of 8 atoms, hollow cage, stack of 4 rings of 10 atoms, block of 2 × 4 × 5 atoms, block of 2 × 2 × 10 atoms
neighbours per atom: 3.6, 3.0, 3.5, 4.1, 3.8
length × width × height (Å): 13.7 × 8.5 × 8.4, 15.3 × 13.9 × 8.5, 11.2 × 10.7 × 10.4, 13.9 × 10.5 × 3.7, 30.5 × 3.8 × 3.8
energy above the lowest of the shapes tried (kcal/mol): 45.8, 97.4, 59.7, 0.0, 32.6

Lowest (Å):
K 0.239 0.221 0.248
I -0.067 0.000 3.575
K 0.128 0.114 6.966
I -0.089 0.010 10.356
K 0.205 0.235 13.685
I -0.057 3.551 0.034
K 0.045 3.475 3.511
I -0.071 3.520 6.965
K 0.032 3.484 10.421
I -0.078 3.565 13.898
K 0.100 6.966 0.131
I -0.078 6.916 3.544
K 0.061 6.976 6.965
I -0.050 6.924 10.385
K 0.104 6.977 13.797
I -0.033 10.347 0.155
K 0.094 10.341 3.542
I -0.052 10.439 6.965
K 0.097 10.348 10.388
I -0.035 10.357 13.775
I 3.540 0.093 0.163
K 3.393 0.100 3.549
I 3.538 0.003 6.972
K 3.372 0.100 10.394
I 3.505 0.097 13.780
K 3.395 3.474 0.137
I 3.535 3.524 3.550
K 3.420 3.467 6.970
I 3.521 3.524 10.389
K 3.373 3.479 13.801
I 3.552 6.888 0.037
K 3.413 6.963 3.511
I 3.553 6.922 6.964
K 3.440 6.966 10.418
I 3.555 6.893 13.895
K 3.267 10.218 0.246
I 3.553 10.436 3.575
K 3.358 10.327 6.964
I 3.556 10.441 10.354
K 3.266 10.224 13.681

---

## (ZnO)8 clusters by shape (machine-learned potential, ±1.7 kJ/mol)

{"shape": "stack of 2 rings of 8 atoms", "neighbours per atom": "3.0", "length × width × height (Å)": "4.7 × 4.7 × 2.1", "energy above the lowest (kJ/mol)": "6"}
{"shape": "hollow cage", "neighbours per atom": "3.0", "length × width × height (Å)": "5.1 × 3.5 × 3.5", "energy above the lowest (kJ/mol)": "0"}

Lowest (Å):
O 0.077 -1.459 2.555
Zn -1.281 0.021 2.357
Zn 1.305 -0.041 2.348
O -0.052 1.437 2.562
Zn -0.369 -1.875 0.756
O -2.004 -0.696 0.761
O 2.015 0.681 0.749
O 0.688 -2.013 -0.765
Zn 1.867 -0.379 -0.770
Zn 0.381 1.861 0.761
Zn -1.868 0.369 -0.755
O -0.689 2.004 -0.751
Zn -0.036 -1.294 -2.360
O -1.454 -0.066 -2.557
O 1.442 0.065 -2.567
Zn 0.025 1.292 -2.353